Isomers (computed, isolated molecules, 298.15 K)

**C9H18NP (±0.009 eV)**

isomer: enthalpy above the lowest of these (eV)
C=C(C)CN(C)/C=C/P(C)C: 0.000
C=C(C)CN(C)/C=C\P(C)C: 0.156

**C6H7NO2 (±0.008 eV)**

C#CCOC(=O)/C=C\N: 0.000
C#CCOC(=O)/C=C/N: 0.167

**C6H8F3N (±0.009 eV)**

C=C(C)[C@H]1C[N@]1C(F)(F)F: 0.000
C=C(C)[C@H]1C[N@@]1C(F)(F)F: 0.174

**C11H10FNO (±0.01 eV)**

N#Cc1ccc(C[C@H](F)[C@H]2CO2)cc1: 0.000
N#Cc1ccc(C[C@H](F)[C@@H]2CO2)cc1: 0.007

**C4H9BO2Si (±0.016 eV)**

OB(O)/C=C/C=C/[SiH3]: 0.000
OB(O)C1=C[C@H]([SiH3])C1: 0.522
C#CCC[SiH2]B(O)O: 1.084

**C10H9FO2S (±0.03 eV)**

O=C(S)CCC(=O)c1ccc(F)cc1: 0.000
O=C(/C=C(\O)c1ccc(F)cc1)CS: 0.237
CC(=O)OC(=S)Cc1ccc(F)cc1: 0.364
CC(=O)OCC(=S)c1ccc(F)cc1: 0.405
O=C(CS)C(=O)Cc1ccc(F)cc1: 0.571
COC(=O)C(=S)Cc1ccc(F)cc1: 0.740
C[S@](=O)C(=C=O)Cc1ccc(F)cc1: 1.868
CS(=O)(=O)C#CCc1ccc(F)cc1: 2.577